**Reaction enthalpies from bond strengths (computed, isolated molecules, 298.15 K, bond dissociation enthalpies in kJ/mol, machine-learned potential, ±3 kJ/mol)**

C#Cc1cnc(-c2ccccc2)nc1 + hydrogen chloride (Cl) → C#Cc1cnc(Cl)nc1 + benzene (c1ccccc1); broken C-C in C#Cc1cnc(-c2ccccc2)nc1 496.0, Cl-H in hydrogen chloride (Cl) 431.1; formed C-Cl in C#Cc1cnc(Cl)nc1 392.1, C-H in benzene (c1ccccc1) 471.0; ΔH 927.1 - 863.1 = 64.0 kJ/mol